Effects of one substituent (computed, gas phase, 298.15 K, from a machine-learned potential, ±0.6 kcal/mol)

**Bond dissociation enthalpy**

substituent: molecule, product, bond dissociation enthalpy (kcal/mol)
carboxy: CCc1ccc(C(=O)O)[nH]1, CCC1=CC=C(C(=O)O)[N]1 + [H], 95.3
aminomethyl: CCc1ccc(CN)[nH]1, CCC1=CC=C(CN)[N]1 + [H], 90.0
cyclopropyl: CCc1ccc(C2CC2)[nH]1, CCC1=CC=C(C2CC2)[N]1 + [H], 85.3
chloro: CCc1ccc(Cl)[nH]1, CCC1=CC=C(Cl)[N]1 + [H], 86.5
carbamoyl: CCc1ccc(C(N)=O)[nH]1, CCC1=CC=C(C(N)=O)[N]1 + [H], 92.1
hydroxymethyl: CCc1ccc(CO)[nH]1, CCC1=CC=C(CO)[N]1 + [H], 90.7
ethyl: CCc1ccc(CC)[nH]1, CCC1=CC=C(CC)[N]1 + [H], 88.5
benzyl: CCc1ccc(Cc2ccccc2)[nH]1, CCC1=CC=C(Cc2ccccc2)[N]1 + [H], 89.2
methoxycarbonyl: CCc1ccc(C(=O)OC)[nH]1, CCC1=CC=C(C(=O)OC)[N]1 + [H], 97.3
fluoro: CCc1ccc(F)[nH]1, CCC1=CC=C(F)[N]1 + [H], 82.6
bromo: CCc1ccc(Br)[nH]1, CCC1=CC=C(Br)[N]1 + [H], 87.3
formyl: CCc1ccc(C=O)[nH]1, CCC1=CC=C(C=O)[N]1 + [H], 96.1
methoxy: CCc1ccc(OC)[nH]1, CCC1=CC=C(OC)[N]1 + [H], 78.3
vinyl: C=Cc1ccc(CC)[nH]1, C=CC1=CC=C(CC)[N]1 + [H], 86.2
acetoxy: CCc1ccc(OC(C)=O)[nH]1, CCC1=CC=C(OC(C)=O)[N]1 + [H], 85.6
methylthio: CCc1ccc(SC)[nH]1, CCC1=CC=C(SC)[N]1 + [H], 82.8
mercapto: CCc1ccc(S)[nH]1, CCC1=CC=C(S)[N]1 + [H], 84.9
acetyl: CCc1ccc(C(C)=O)[nH]1, CCC1=CC=C(C(C)=O)[N]1 + [H], 95.4
amino: CCc1ccc(N)[nH]1, CCC1=CC=C(N)[N]1 + [H], 76.4
ethynyl: C#Cc1ccc(CC)[nH]1, C#CC1=CC=C(CC)[N]1 + [H], 89.8

methoxycarbonyl: COC(=O)c1ccc(C(C)C)nn1, COC(=O)c1c[c]c(C(C)C)nn1 + [H], 110.9
methylsulfonyl: CC(C)c1ccc(S(C)(=O)=O)nn1, CC(C)c1[c]cc(S(C)(=O)=O)nn1 + [H], 111.3
benzyl: CC(C)c1ccc(Cc2ccccc2)nn1, CC(C)c1[c]cc(Cc2ccccc2)nn1 + [H], 110.3
fluoro: CC(C)c1ccc(F)nn1, CC(C)c1[c]cc(F)nn1 + [H], 111.1
nitro: CC(C)c1ccc([N+](=O)[O-])nn1, CC(C)c1[c]cc([N+](=O)[O-])nn1 + [H], 111.7
acetoxy: CC(=O)Oc1ccc(C(C)C)nn1, CC(=O)Oc1c[c]c(C(C)C)nn1 + [H], 110.9
methylthio: CSc1ccc(C(C)C)nn1, CSc1c[c]c(C(C)C)nn1 + [H], 110.5
tert-butyl: CC(C)c1ccc(C(C)(C)C)nn1, CC(C)c1[c]cc(C(C)(C)C)nn1 + [H], 110.0
vinyl: C=Cc1ccc(C(C)C)nn1, C=Cc1c[c]c(C(C)C)nn1 + [H], 110.3
phenyl: CC(C)c1ccc(-c2ccccc2)nn1, CC(C)c1[c]cc(-c2ccccc2)nn1 + [H], 110.4
carbamoyl: CC(C)c1ccc(C(N)=O)nn1, CC(C)c1[c]cc(C(N)=O)nn1 + [H], 111.1
isopropyl: CC(C)c1ccc(C(C)C)nn1, CC(C)c1[c]cc(C(C)C)nn1 + [H], 110.1
methyl: Cc1ccc(C(C)C)nn1, Cc1c[c]c(C(C)C)nn1 + [H], 110.2
formyl: CC(C)c1ccc(C=O)nn1, CC(C)c1[c]cc(C=O)nn1 + [H], 111.0
hydroxy: CC(C)c1ccc(O)nn1, CC(C)c1[c]cc(O)nn1 + [H], 111.0
methoxy: COc1ccc(C(C)C)nn1, COc1c[c]c(C(C)C)nn1 + [H], 110.6
chloro: CC(C)c1ccc(Cl)nn1, CC(C)c1[c]cc(Cl)nn1 + [H], 110.8
aminomethyl: CC(C)c1ccc(CN)nn1, CC(C)c1[c]cc(CN)nn1 + [H], 110.2
mercapto: CC(C)c1ccc(S)nn1, CC(C)c1[c]cc(S)nn1 + [H], 110.7
carboxy: CC(C)c1ccc(C(=O)O)nn1, CC(C)c1[c]cc(C(=O)O)nn1 + [H], 111.7

**Proton affinity**

substituent: molecule, product, proton affinity (kcal/mol)
trifluoromethyl: Cc1cccc(OCC(F)(F)F)c1, Cc1cccc([OH+]CC(F)(F)F)c1, 180.2
methylthio: CSCOc1cccc(C)c1, CSC[OH+]c1cccc(C)c1, 194.7
methoxycarbonyl: COC(=O)COc1cccc(C)c1, COC(=O)C[OH+]c1cccc(C)c1, 198.5
vinyl: C=CCOc1cccc(C)c1, C=CC[OH+]c1cccc(C)c1, 194.8
nitro: Cc1cccc(OC[N+](=O)[O-])c1, Cc1cccc([OH+]C[N+](=O)[O-])c1, 180.0
hydroxy: Cc1cccc(OCO)c1, Cc1cccc([OH+]CO)c1, 190.7
methyl: CCOc1cccc(C)c1, CC[OH+]c1cccc(C)c1, 193.3
fluoro: Cc1cccc(OCF)c1, Cc1cccc([OH+]CF)c1, 181.2
ethyl: CCCOc1cccc(C)c1, CCC[OH+]c1cccc(C)c1, 194.8
methoxy: COCOc1cccc(C)c1, COC[OH+]c1cccc(C)c1, 192.5
hydroxymethyl: Cc1cccc(OCCO)c1, Cc1cccc([OH+]CCO)c1, 198.5
bromo: Cc1cccc(OCBr)c1, Cc1cccc([OH+]CBr)c1, 182.0
formyl: Cc1cccc(OCC=O)c1, Cc1cccc([OH+]CC=O)c1, 193.2
ethynyl: C#CCOc1cccc(C)c1, C#CC[OH+]c1cccc(C)c1, 190.0
tert-butyl: Cc1cccc(OCC(C)(C)C)c1, Cc1cccc([OH+]CC(C)(C)C)c1, 196.1
phenyl: Cc1cccc(OCc2ccccc2)c1, Cc1cccc([OH+]Cc2ccccc2)c1, 197.8
acetoxy: CC(=O)OCOc1cccc(C)c1, CC(=O)OC[OH+]c1cccc(C)c1, 196.3
H: COc1cccc(C)c1, C[OH+]c1cccc(C)c1, 189.4
benzyl: Cc1cccc(OCCc2ccccc2)c1, Cc1cccc([OH+]CCc2ccccc2)c1, 201.6
chloro: Cc1cccc(OCCl)c1, Cc1cccc([OH+]CCl)c1, 181.8